Enthalpies of isomers, computed (isolated molecules, 298.15 K, machine-learned potential, ±1.1 kJ/mol)

C5H6BrNO3:

isomer: relative enthalpy (kJ/mol)
NC(=O)[C@@H]1C[C@@H](Br)OC1=O: 0.0
NC(=O)[C@@H]1C[C@H](Br)OC1=O: 5.5

C13H23BrN4O3S3:

CC(C)(CCN)[C@@H]1[C@@H]([C@@H](Br)CCc2nnsn2)S[C@@]1(O)S(C)(=O)=O: 0.0
CC(C)(CCN)[C@@H]1[C@@H]([C@@H](Br)CCc2nnsn2)S[C@]1(O)S(C)(=O)=O: 30.7
CC(C)(CCN)[C@@H]1[C@H]([C@@H](Br)CCc2nnsn2)S[C@@]1(O)S(C)(=O)=O: 38.5
CC(C)(CCN)[C@@H]1[C@H]([C@@H](Br)CCc2nnsn2)S[C@]1(O)S(C)(=O)=O: 41.2